**Reaction enthalpies from bond strengths (computed, gas phase, 298.15 K, bond dissociation enthalpies in kcal/mol, ±0.5 kcal/mol)**

CC(N)(C#N)CCN + bromine, BrBr -> NCCBr + CC(N)(Br)C#N: ΔH -3.6 kcal/mol
  broken: C-C in CC(N)(C#N)CCN 76.0, Br-Br in bromine, BrBr 46.0
  formed: C-Br in NCCBr 72.3, C-Br in CC(N)(Br)C#N 53.3

COC(=O)CS(N)(=O)=O + chloromethane, CCl -> methane, C + COC(=O)C(Cl)S(N)(=O)=O: ΔH 1.0 kcal/mol
  broken: H-C in COC(=O)CS(N)(=O)=O 98.7, C-Cl in chloromethane, CCl 83.6
  formed: H-C in methane, C 104.7, C-Cl in COC(=O)C(Cl)S(N)(=O)=O 76.6